**Proton affinities of CC(=O)NCS(=O)(=O)NCCN, calculated (gas phase, 298.15 K, ±0.02 eV)**

| ion formed | atom | proton affinity (eV) |
| --- | --- | --- |
| CC(=O)NCS(=O)(=O)NCC[NH3+] | N | 10.061 |